Computed bond strengths (isolated molecules, 298.15 K, ±0.02 eV)

C=Cc1cc2ccc(C(F)(F)F)cc2o1:

| bond | radicals formed | bond dissociation enthalpy (eV) |
| --- | --- | --- |
| C-C | [CH]=C (vinyl radical) + FC(F)(F)c1ccc2c[c]oc2c1 | 5.500 |
| C-C | C=Cc1cc2cc[c]cc2o1 + F[C](F)F | 4.811 |
| C-F | C=Cc1cc2ccc([C](F)F)cc2o1 + [F] (fluorine atom) | 5.123 |
| C-H | [CH]=Cc1cc2ccc(C(F)(F)F)cc2o1 + [H] (hydrogen atom) | 4.902 |
| C-H | C=[C]c1cc2ccc(C(F)(F)F)cc2o1 + [H] (hydrogen atom) | 4.512 |
| C-H | C=Cc1[c]c2ccc(C(F)(F)F)cc2o1 + [H] (hydrogen atom) | 5.227 |
| C-H | C=Cc1cc2[c]cc(C(F)(F)F)cc2o1 + [H] (hydrogen atom) | 4.945 |
| C-H | C=Cc1cc2c[c]c(C(F)(F)F)cc2o1 + [H] (hydrogen atom) | 4.969 |
| C-H | C=Cc1cc2ccc(C(F)(F)F)[c]c2o1 + [H] (hydrogen atom) | 5.055 |

O=C(O)Cc1cccnc1O:

| bond | radicals formed | bond dissociation enthalpy (eV) |
| --- | --- | --- |
| C-O | O=[C]Cc1cccnc1O + [OH] (hydroxyl radical) | 4.730 |
| C-C | O=[C]O + [CH2]c1cccnc1O | 3.451 |
| C-C | [CH2]C(=O)O + Oc1[c]cccn1 | 4.374 |
| C-O | O=C(O)Cc1[c]nccc1 + [OH] (hydroxyl radical) | 5.006 |
| O-H | [O]C(=O)Cc1cccnc1O + [H] (hydrogen atom) | 4.744 |
| C-H | O=C(O)[CH]c1cccnc1O + [H] (hydrogen atom) | 3.957 |
| C-H | O=C(O)Cc1[c]ccnc1O + [H] (hydrogen atom) | 4.890 |
| C-H | O=C(O)Cc1c[c]cnc1O + [H] (hydrogen atom) | 4.975 |
| C-H | O=C(O)Cc1cc[c]nc1O + [H] (hydrogen atom) | 4.725 |
| O-H | [O]c1ncccc1CC(=O)O + [H] (hydrogen atom) | 4.131 |

CS(=O)(=O)C1CCC(=O)C(C#N)C1:

| bond | radicals formed | bond dissociation enthalpy (eV) |
| --- | --- | --- |
| C-S | [CH3] (methyl radical) + N#CC1CC([S](=O)=O)CCC1=O | 3.137 |
| C-S | C[S](=O)=O + N#CC1C[CH]CCC1=O | 3.056 |
| C-C | CS(=O)(=O)C1C[CH]C(=O)CC1 + [C]#N | 4.719 |
| C-H | [CH2]S(=O)(=O)C1CCC(=O)C(C#N)C1 + [H] (hydrogen atom) | 4.522 |
| C-H | CS(=O)(=O)[C]1CCC(=O)C(C#N)C1 + [H] (hydrogen atom) | 4.250 |
| C-H | CS(=O)(=O)C1[CH]CC(=O)C(C#N)C1 + [H] (hydrogen atom) | 4.283 |
| C-H | CS(=O)(=O)C1C[CH]C(=O)C(C#N)C1 + [H] (hydrogen atom) | 3.978 |
| C-H | CS(=O)(=O)C1CCC(=O)[C](C#N)C1 + [H] (hydrogen atom) | 3.795 |
| C-H | CS(=O)(=O)C1[CH]C(C#N)C(=O)CC1 + [H] (hydrogen atom) | 4.258 |